## Enthalpies of homolysis of CC1C(C#Cc2ncoc2O)CC1(Cl)P(C)C (computed, isolated molecules, 298.15 K, ±0.6 kcal/mol)

bond	radicals formed	enthalpy of homolysis (kcal/mol)
C-C	[CH3] + CP(C)C1(Cl)[CH]C(C#Cc2ncoc2O)C1	91.2
C-C	CC1[CH]CC1(Cl)P(C)C + [C]#Cc1ncoc1O	118.3
C-C	[C]#CC1CC(Cl)(P(C)C)C1C + Oc1[c]nco1	148.6
C-O	CC1C(C#Cc2[c]ocn2)CC1(Cl)P(C)C + [OH]	120.5
C-Cl	CC1[C](P(C)C)CC1C#Cc1ncoc1O + [Cl]	82.6
C-P	CC1[C](Cl)CC1C#Cc1ncoc1O + C[P]C	72.0
C-P	C[P]C1(Cl)CC(C#Cc2ncoc2O)C1C + [CH3]	75.7
C-H	[CH2]C1C(C#Cc2ncoc2O)CC1(Cl)P(C)C + [H]	101.0
C-H	C[C]1C(C#Cc2ncoc2O)CC1(Cl)P(C)C + [H]	93.0
C-H	CC1[C](C#Cc2ncoc2O)CC1(Cl)P(C)C + [H]	87.1
C-H	CC1C(C#Cc2n[c]oc2O)CC1(Cl)P(C)C + [H]	119.3
O-H	CC1C(C#Cc2ncoc2[O])CC1(Cl)P(C)C + [H]	67.2
C-H	CC1C(C#Cc2ncoc2O)[CH]C1(Cl)P(C)C + [H]	97.0
C-H	[CH2]P(C)C1(Cl)CC(C#Cc2ncoc2O)C1C + [H]	98.7